Molecules relaxed and distorted, calculated positions (Å). Atoms in the order of the SMILES, hydrogens last

# O/C=C/C=C/Cc1ccccc1

7.419 eV higher:
{"atoms": ["O", "C", "C", "C", "C", "C", "C", "C", "C", "C", "C", "C", "H", "H", "H", "H", "H", "H", "H", "H", "H", "H", "H", "H"],
 "positions": [[-4.428, -1.183, -1.849], [-3.071, -1.007, -1.296], [-2.93, 0.057, -0.385], [-1.557, 0.301, -0.163], [-1.209, 1.395, 0.39], [0.181, 1.518, 1.072], [1.086, 0.627, 0.62], [1.445, -0.305, 1.46], [2.345, -1.208, 1.158], [3.007, -1.296, -0.087], [2.864, -0.17, -1.103], [1.891, 0.673, -0.672], [-5.007, -0.625, -1.82], [-2.476, -1.71, -1.744], [-3.597, 0.888, -0.358], [-0.793, -0.402, -0.333], [-1.755, 2.163, 0.907], [0.404, 2.678, 0.625], [0.148, 1.709, 2.348], [0.886, -0.546, 2.414], [2.681, -2.422, 1.648], [3.974, -2.062, -0.324], [3.42, 0.085, -1.902], [1.855, 1.572, -1.159]]}

Relaxed:
{"atoms": ["O", "C", "C", "C", "C", "C", "C", "C", "C", "C", "C", "C", "H", "H", "H", "H", "H", "H", "H", "H", "H", "H", "H", "H"],
 "positions": [[-4.424, -1.28, -1.82], [-3.184, -0.981, -1.348], [-2.858, 0.078, -0.597], [-1.502, 0.313, -0.14], [-1.137, 1.36, 0.611], [0.256, 1.642, 1.104], [1.276, 0.621, 0.685], [1.518, -0.506, 1.47], [2.433, -1.472, 1.065], [3.117, -1.324, -0.137], [2.883, -0.205, -0.927], [1.968, 0.759, -0.518], [-5.038, -0.601, -1.529], [-2.456, -1.718, -1.654], [-3.625, 0.793, -0.314], [-0.753, -0.414, -0.437], [-1.895, 2.082, 0.904], [0.562, 2.628, 0.746], [0.237, 1.712, 2.195], [0.984, -0.626, 2.403], [2.611, -2.338, 1.688], [3.829, -2.074, -0.452], [3.414, -0.081, -1.861], [1.785, 1.628, -1.136]]}

# C#CCc1ccnc(S(C)(=O)=O)n1

Relaxed:
{"atoms": ["C", "C", "C", "C", "C", "C", "N", "C", "S", "C", "O", "O", "N", "H", "H", "H", "H", "H", "H", "H", "H"],
 "positions": [[-3.629, 1.441, -2.694], [-3.168, 0.82, -1.771], [-2.596, 0.071, -0.659], [-1.103, 0.216, -0.507], [-0.312, 0.995, -1.347], [1.047, 1.034, -1.079], [1.598, 0.359, -0.064], [0.741, -0.348, 0.658], [1.392, -1.277, 2.053], [3.133, -1.047, 1.925], [0.931, -0.627, 3.242], [1.096, -2.657, 1.822], [-0.569, -0.465, 0.509], [-4.054, 1.982, -3.503], [-3.055, 0.381, 0.281], [-2.817, -0.991, -0.767], [-0.745, 1.545, -2.167], [1.721, 1.621, -1.688], [3.483, -1.456, 0.983], [3.368, 0.009, 2.009], [3.539, -1.605, 2.766]]}

1.947 eV higher:
{"atoms": ["C", "C", "C", "C", "C", "C", "N", "C", "S", "C", "O", "O", "N", "H", "H", "H", "H", "H", "H", "H", "H"],
 "positions": [[-3.635, 1.454, -2.725], [-3.132, 0.824, -1.725], [-2.653, 0.081, -0.63], [-1.118, 0.24, -0.459], [-0.26, 1.031, -1.331], [1.097, 1.074, -1.126], [1.569, 0.303, -0.061], [0.768, -0.228, 0.695], [1.336, -1.274, 2.03], [3.088, -1.029, 1.987], [0.908, -0.667, 3.24], [1.124, -2.646, 1.779], [-0.613, -0.495, 0.5], [-4.047, 1.979, -3.517], [-3.051, 0.324, 0.225], [-2.758, -0.923, -0.782], [-0.796, 1.531, -2.146], [1.731, 1.545, -1.7], [3.534, -1.47, 1.002], [3.417, 0.025, 1.977], [3.562, -1.595, 2.742]]}